Reaction energies (computed, gas phase, 298.15 K, from a machine-learned potential, ±0.6 kcal/mol)

| reaction | ΔH (kcal/mol) |
| --- | --- |
| C=CC1CCCCNC1 + hydrogen ([H][H]) ⇌ CCC1CCCCNC1 | -29.6 |
| C=CC1CCCCNC1 + 1,3-butadiene (C=CC=C) ⇌ C1=CCC(C2CCCCNC2)CC1 | -36.9 |